Geometry of C#C/C=N/OC(=O)CB(O)O, C5H6BNO4 (computed, gas phase, Å, at the energy minimum)

17
C#C/C=N/OC(=O)CB(O)O
C -4.023 1.837 1.740
C -3.366 0.933 1.289
C -2.648 -0.176 0.763
N -1.425 -0.014 0.418
O -0.938 -1.238 -0.068
C 0.373 -1.204 -0.467
O 0.801 -2.242 -0.901
C 1.136 0.075 -0.334
B 2.653 0.003 -0.795
O 3.375 1.147 -0.646
O 3.237 -1.102 -1.312
H -4.587 2.646 2.135
H -3.139 -1.138 0.663
H 0.609 0.851 -0.894
H 1.065 0.420 0.699
H 4.279 1.032 -0.948
H 2.598 -1.828 -1.342

Rotational constants (GHz): 2.438, 0.453, 0.383